Computed isomers (isolated molecules, 298.15 K)

C4H10N2OSi (±0.4 kcal/mol):

isomer,enthalpy above the lowest of these (kcal/mol)
C=CCNC(=O)N[SiH3],5.7
C=C(C)NC(=O)N[SiH3],0.0
CN(C)[SiH2]OCC#N,0.2
C/N=C(\C[SiH3])C(N)=O,18.3
O=C(N[SiH3])NC1CC1,10.7

C10H14O2Si (±0.6 kcal/mol):

isomer,enthalpy above the lowest of these (kcal/mol)
CC(=O)O[C@@H]([SiH3])Cc1ccccc1,4.4
CC(=O)O[C@@H](C[SiH3])c1ccccc1,0.0

C15H21N3O5 (±0.3 kcal/mol):

isomer,enthalpy above the lowest of these (kcal/mol)
COC(=O)c1cc(OC(=O)[C@@]23CNC[C@@H]2C[C@H](N)C[C@@H]3C)no1,0.0
COC(=O)c1cc(OC(=O)[C@@]23CNC[C@@H]2C[C@@H](N)C[C@@H]3C)no1,5.1
COC(=O)c1cc(OC(=O)[C@@]23CNC[C@H]2C[C@@H](N)C[C@@H]3C)no1,4.9
COC(=O)c1cc(OC(=O)[C@@]23CNC[C@@H]2C[C@@H](N)C[C@H]3C)no1,1.1

C6H11NO2 (±0.19 kcal/mol):

isomer,enthalpy above the lowest of these (kcal/mol)
C1C[C@@H]2OCO[C@@H]2CN1,0.0
C1C[C@@H]2OCO[C@H]2CN1,3.5

C10H21NO2 (±0.2 kcal/mol):

isomer,enthalpy above the lowest of these (kcal/mol)
CO[C@@H]1CNCCCC[C@@H]1CCO,0.2
CO[C@@H]1CNCCCC[C@H]1CCO,0.0

C7H12O3S (±0.2 kcal/mol):

isomer,enthalpy above the lowest of these (kcal/mol)
CCC(=O)/C=C/CS(C)(=O)=O,0.3
CCC(=O)/C=C\CS(C)(=O)=O,0.0